Tautomers (calculated, gas phase, 298.15 K, machine-learned potential, ±2 kJ/mol)

| tautomer A | tautomer B | ΔH (A to B) (kJ/mol) | ΔG (A to B) (kJ/mol) |
| --- | --- | --- | --- |
| CNC(=O)NCCc1ccccc1 | CN=C(O)NCCc1ccccc1 | 65.5 | 68.5 |
| CNC(=O)NCCc1ccccc1 | CNC(O)=NCCc1ccccc1 | 68.2 | 70.2 |